Geometry (calculated, gas phase, Å, at the energy minimum)

16
C7H8O
H 2.464 0.012 0.159
H 1.800 -0.498 -2.163
H -0.866 -0.559 -1.316
H -3.413 1.088 -0.976
H -0.565 -1.174 2.772
C -0.222 -0.519 1.995
C -0.496 0.801 1.314
C 0.545 -0.251 0.992
H 0.858 0.839 -1.496
C 1.561 -0.573 -0.030
C -1.644 0.933 0.439
O -0.117 -0.969 -1.761
H -0.191 1.726 1.793
C 1.043 -0.237 -1.426
C -2.577 1.011 -0.325
H 1.820 -1.630 0.030
SMILES: C#C[C@H]1C=C1CCO

37
C13H22N2
H 3.947 1.772 -0.155
H -2.064 -2.127 -2.793
H 1.516 -1.781 -0.541
C 3.400 2.005 0.741
H -3.596 -1.921 1.093
H 1.630 2.908 -1.224
H 0.259 -1.292 -2.590
C 0.454 -1.537 -0.454
C 1.193 2.283 -0.445
H 0.065 -2.206 0.315
H -1.253 -1.367 1.746
C 0.363 -0.094 0.050
C -1.036 0.378 0.475
C -2.493 -2.327 -0.689
C 3.774 2.085 2.056
N 2.062 2.316 0.715
C 0.977 0.867 -0.967
H -1.592 0.734 -0.397
H -2.426 -0.115 2.033
H 0.249 2.740 -0.152
H 1.939 0.470 -1.304
H 0.013 -2.916 -2.006
H 4.751 1.924 2.477
H -1.894 -3.130 -0.250
H 0.688 2.823 2.263
H 0.989 -0.062 0.950
H 0.336 0.931 -1.850
C -1.894 -0.642 1.239
C -2.954 -1.364 0.406
C -1.726 -1.686 -1.855
H -1.981 -0.627 -1.920
H -0.902 1.254 1.113
N 2.701 2.430 2.841
H -3.593 -0.605 -0.057
C 1.698 2.554 2.002
C -0.209 -1.868 -1.788
H -3.390 -2.808 -1.082
SMILES: c1cn(CCC2CCCCCCC2)cn1

26
C8H16BrP
H 1.856 2.677 -0.579
Br -1.283 2.805 -0.512
H 3.355 1.697 1.173
C -0.964 -0.470 -1.197
C -2.702 -2.459 -0.298
C 0.108 1.510 0.018
H -1.865 0.131 -1.340
H 0.458 0.942 -2.011
H 1.135 -0.139 -0.806
H -0.285 1.080 0.938
C 1.382 2.238 0.290
C 0.057 -2.813 -0.034
H 2.129 3.862 1.599
C 2.290 1.657 1.344
H 1.943 0.776 1.865
H -0.854 -1.107 -2.079
C 0.247 0.449 -1.060
C 1.558 2.947 1.595
H -0.001 -3.198 -1.054
H -2.908 -3.283 0.384
P -1.228 -1.537 0.286
H -3.569 -1.799 -0.298
H 1.049 -2.396 0.133
H -2.558 -2.858 -1.303
H 0.723 2.925 2.280
H -0.075 -3.639 0.664
SMILES: CP(C)CC[C@H](Br)C1CC1

27
C8H16O2S
C -1.782 0.893 -0.660
H -0.306 1.782 0.578
C 0.562 0.001 -0.325
H 1.001 0.735 -3.053
C -0.872 -1.257 1.348
H 0.520 0.896 2.352
H 1.173 -0.583 3.040
H 1.586 0.335 -0.505
C 1.418 -2.040 0.769
C -0.344 1.226 -0.357
H -0.842 -1.903 2.227
S 0.163 2.470 -1.590
H 1.022 -2.662 -0.035
H 1.460 -2.644 1.676
O -2.149 0.067 -1.457
H 0.421 2.178 -3.899
H -1.332 -1.812 0.530
C 0.542 -0.807 0.984
H 0.279 -0.653 -1.152
H -1.516 -0.410 1.591
H -3.524 1.431 -0.267
O -2.638 1.662 0.039
C 0.210 1.479 -3.094
H -0.749 0.998 -3.272
H 2.137 0.352 1.894
H 2.437 -1.751 0.506
C 1.126 0.017 2.131
SMILES: CS[C@H](CC(C)(C)C)C(=O)O